## Enthalpies of isomers of C7H12OS, computed (gas phase, 298.15 K, from a machine-learned potential, ±0.008 eV)

| isomer | enthalpy above the lowest of these (eV) |
| --- | --- |
| CC[C@H]1CC[C@@H](S)C1=O | 0.000 |
| CC[C@H]1CC[C@H](S)C1=O | 0.014 |